Reaction enthalpies from bond strengths, calculated (isolated molecules, 298.15 K, bond dissociation enthalpies in kJ/mol, from a machine-learned potential, ±2 kJ/mol):

O=C(CCl)c1cccs1 + Cl (hydrogen chloride) -> O=C(CCl)c1sccc1Cl + [H][H] (hydrogen)
Broken: C-H in O=C(CCl)c1cccs1 483.6, Cl-H in Cl (hydrogen chloride) 431.1
Formed: C-Cl in O=C(CCl)c1sccc1Cl 401.9, H-H in [H][H] (hydrogen) 435.4
ΔH = 914.7 - 837.3 = 77.4 kJ/mol

O=C(CF)COc1ccccc1 + N (ammonia) -> NCF + O=CCOc1ccccc1
Broken: C-C in O=C(CF)COc1ccccc1 345.4, N-H in N (ammonia) 448.6
Formed: C-N in NCF 401.0, C-H in O=CCOc1ccccc1 375.1
ΔH = 794.0 - 776.1 = 17.9 kJ/mol